Calculated electron affinities of radicals (gas phase, 298.15 K, ±0.5 kcal/mol):

radical,anion,electron affinity (kcal/mol)
O=C1OCC[C]1S,O=C1OCC[C-]1S,41.2
O=C1OCCC1[S],O=C1OCCC1[S-],62.5
C=NC(=O)[CH]P(C)C,C=NC(=O)[CH-]P(C)C,52.8
[CH2]C(=O)CC(=O)c1cccc(O)c1,[CH2-]C(=O)CC(=O)c1cccc(O)c1,56.4
CC(=O)[CH]C(=O)c1cccc(O)c1,CC(=O)[CH-]C(=O)c1cccc(O)c1,70.0
CC(=O)CC(=O)c1cccc([O])c1,CC(=O)CC(=O)c1cccc([O-])c1,64.9
[C]#Cn1nnnc1Cl,[C-]#Cn1nnnc1Cl,96.3
C=CC1CCC[C](C(N)=O)O1,C=CC1CCC[C-](C(N)=O)O1,26.8
C=CC1CCCC(C([NH])=O)O1,C=CC1CCCC(C([NH-])=O)O1,66.6
COC(C)([O])F,COC(C)([O-])F,75.9
[CH2]C(=O)Oc1cscc1N,[CH2-]C(=O)Oc1cscc1N,53.4
CC(=O)Oc1cscc1[NH],CC(=O)Oc1cscc1[NH-],41.0
[O]CCC(Cl)c1ccc(C(F)(F)F)cc1,[O-]CCC(Cl)c1ccc(C(F)(F)F)cc1,60.7
[NH]C(=O)C=CC=Nc1cccs1,[NH-]C(=O)C=CC=Nc1cccs1,75.7